# Calculated effects of one substituent (gas phase, 298.15 K, ±2 kJ/mol)

## Bond dissociation enthalpy

substituent	molecule	product	bond dissociation enthalpy (kJ/mol)
nitroamino	N#CCc1cccc(N[N+](=O)[O-])c1	N#C[CH]c1cccc(N[N+](=O)[O-])c1 + [H]	346.5
chloromethyl	N#CCc1cccc(CCl)c1	N#C[CH]c1cccc(CCl)c1 + [H]	343.2
azido	N#CCc1cccc(N=[N+]=[N-])c1	N#C[CH]c1cccc(N=[N+]=[N-])c1 + [H]	346.2
4-methylphenyl	Cc1ccc(-c2cccc(CC#N)c2)cc1	Cc1ccc(-c2cccc([CH]C#N)c2)cc1 + [H]	344.1
2-thienyl	N#CCc1cccc(-c2cccs2)c1	N#C[CH]c1cccc(-c2cccs2)c1 + [H]	342.4
diazomethyl	N#CCc1cccc(C=[N+]=[N-])c1	N#C[CH]c1cccc(C=[N+]=[N-])c1 + [H]	341.3
methylthio	CSc1cccc(CC#N)c1	CSc1cccc([CH]C#N)c1 + [H]	343.4
dimethoxyphosphoryl	COP(=O)(OC)c1cccc(CC#N)c1	COP(=O)(OC)c1cccc([CH]C#N)c1 + [H]	346.1
methylperoxy	COOc1cccc(CC#N)c1	COOc1cccc([CH]C#N)c1 + [H]	344.6

substituent	molecule	product	bond dissociation enthalpy (kJ/mol)
2-oxopropyl	C=CCCC(=O)OC(C=C)CC(C)=O	C=CC[CH]C(=O)OC(C=C)CC(C)=O + [H]	394.2
4-aminophenyl	C=CCCC(=O)OC(C=C)c1ccc(N)cc1	C=CC[CH]C(=O)OC(C=C)c1ccc(N)cc1 + [H]	401.3
cyanomethyl	C=CCCC(=O)OC(C=C)CC#N	C=CC[CH]C(=O)OC(C=C)CC#N + [H]	400.8
ethyl	C=CCCC(=O)OC(C=C)CC	C=CC[CH]C(=O)OC(C=C)CC + [H]	396.3
H	C=CCCC(=O)OCC=C	C=CC[CH]C(=O)OCC=C + [H]	395.4
chloromethyl	C=CCCC(=O)OC(C=C)CCl	C=CC[CH]C(=O)OC(C=C)CCl + [H]	396.8
carbamoyl	C=CCCC(=O)OC(C=C)C(N)=O	C=CC[CH]C(=O)OC(C=C)C(N)=O + [H]	395.7
2-furyl	C=CCCC(=O)OC(C=C)c1ccco1	C=CC[CH]C(=O)OC(C=C)c1ccco1 + [H]	395.5

## Proton affinity

substituent	molecule	product	proton affinity (kJ/mol)
phenyl	Nc1cnc(-c2ccccc2)cn1	Nc1cnc(-c2ccccc2)c[nH+]1	918.0
carboxy	Nc1cnc(C(=O)O)cn1	Nc1cnc(C(=O)O)c[nH+]1	876.1
chloro	Nc1cnc(Cl)cn1	Nc1cnc(Cl)c[nH+]1	880.1
trifluoromethyl	Nc1cnc(C(F)(F)F)cn1	Nc1cnc(C(F)(F)F)c[nH+]1	868.7
dimethylamino	CN(C)c1cnc(N)cn1	CN(C)c1c[nH+]c(N)cn1	940.4
methoxycarbonyl	COC(=O)c1cnc(N)cn1	COC(=O)c1c[nH+]c(N)cn1	895.8
ethyl	CCc1cnc(N)cn1	CCc1c[nH+]c(N)cn1	919.3
H	Nc1cnccn1	Nc1cncc[nH+]1	902.8
nitro	Nc1cnc([N+](=O)[O-])cn1	Nc1cnc([N+](=O)[O-])c[nH+]1	847.6
bromo	Nc1cnc(Br)cn1	Nc1cnc(Br)c[nH+]1	881.8
acetamido	CC(=O)Nc1cnc(N)cn1	CC(=O)Nc1c[nH+]c(N)cn1	923.9
vinyl	C=Cc1cnc(N)cn1	C=Cc1c[nH+]c(N)cn1	912.7